Calculated deprotonation enthalpies of C=CC(=C)c1ccc(N)cc1 (isolated molecules, 298.15 K, from a machine-learned potential, ±0.5 kcal/mol)

| ion formed | atom | deprotonation enthalpy (kcal/mol) |
| --- | --- | --- |
| C=CC(=C)c1ccc([NH-])cc1 | N | 360.7 |